Bond dissociation enthalpies, computed (isolated molecules, 298.15 K, ±0.02 eV)

C#CCC=CC=CC=O:

bond,radicals formed,bond dissociation enthalpy (eV)
C-H,[C]#CCC=CC=CC=O + hydrogen atom ([H]),5.793
C-C,[CH]=CCC#C + [CH]=CC=O,5.193
C-H,C#CCC=CC=[C]C=O + hydrogen atom ([H]),4.924
C-H,C#CC[C]=CC=CC=O + hydrogen atom ([H]),4.788
C-C,[C]#C + [CH2]C=CC=CC=O,4.485
C-H,C#CCC=C[C]=CC=O + hydrogen atom ([H]),4.483
C-H,C#CCC=[C]C=CC=O + hydrogen atom ([H]),4.361
C-C,[CH]=CC=CCC#C + formyl radical ([CH]=O),4.304
C-C,C#C[CH2] + [CH]=CC=CC=O,3.952
C-H,C#CCC=CC=C[C]=O + hydrogen atom ([H]),3.917
C-H,C#C[CH]C=CC=CC=O + hydrogen atom ([H]),3.209

CC(C)C=CC=CC=O:

bond,radicals formed,bond dissociation enthalpy (eV)
C-C,[CH]=CC(C)C + [CH]=CC=O,5.169
C-H,CC(C)C=CC=[C]C=O + hydrogen atom ([H]),4.917
C-H,CC(C)[C]=CC=CC=O + hydrogen atom ([H]),4.730
C-H,CC(C)C=C[C]=CC=O + hydrogen atom ([H]),4.456
C-H,[CH2]C(C)C=CC=CC=O + hydrogen atom ([H]),4.424
C-C,isopropyl radical (C[CH]C) + [CH]=CC=CC=O,4.388
C-H,CC(C)C=[C]C=CC=O + hydrogen atom ([H]),4.348
C-C,[CH]=CC=CC(C)C + formyl radical ([CH]=O),4.312
C-H,CC(C)C=CC=C[C]=O + hydrogen atom ([H]),3.916
C-H,C[C](C)C=CC=CC=O + hydrogen atom ([H]),3.293
C-C,methyl radical ([CH3]) + C[CH]C=CC=CC=O,2.909

CCC=CC=CC=O:

bond,radicals formed,bond dissociation enthalpy (eV)
C-C,[CH]=CCC + [CH]=CC=O,5.185
C-H,CCC=CC=[C]C=O + hydrogen atom ([H]),4.917
C-H,CC[C]=CC=CC=O + hydrogen atom ([H]),4.714
C-H,CCC=C[C]=CC=O + hydrogen atom ([H]),4.477
C-C,ethyl radical ([CH2]C) + [CH]=CC=CC=O,4.429
C-H,[CH2]CC=CC=CC=O + hydrogen atom ([H]),4.415
C-C,[CH]=CC=CCC + formyl radical ([CH]=O),4.311
C-H,CCC=[C]C=CC=O + hydrogen atom ([H]),4.297
C-H,CCC=CC=C[C]=O + hydrogen atom ([H]),3.915
C-H,C[CH]C=CC=CC=O + hydrogen atom ([H]),3.359
C-C,methyl radical ([CH3]) + [CH2]C=CC=CC=O,2.979

COCC=CC=CC=O:

bond,radicals formed,bond dissociation enthalpy (eV)
C-C,[CH]=CCOC + [CH]=CC=O,5.147
C-H,COCC=CC=[C]C=O + hydrogen atom ([H]),4.919
C-H,COC[C]=CC=CC=O + hydrogen atom ([H]),4.780
C-H,COCC=C[C]=CC=O + hydrogen atom ([H]),4.432
C-H,COCC=[C]C=CC=O + hydrogen atom ([H]),4.297
C-C,[CH]=CC=CCOC + formyl radical ([CH]=O),4.286
C-C,[CH2]OC + [CH]=CC=CC=O,4.261
C-H,[CH2]OCC=CC=CC=O + hydrogen atom ([H]),4.183
C-H,COCC=CC=C[C]=O + hydrogen atom ([H]),3.885
C-O,methyl radical ([CH3]) + [O]CC=CC=CC=O,3.651
C-H,CO[CH]C=CC=CC=O + hydrogen atom ([H]),3.187
C-O,methoxy radical (C[O]) + [CH2]C=CC=CC=O,2.746

N#CCC=CC=CC=O:

bond,radicals formed,bond dissociation enthalpy (eV)
C-C,[CH]=CCC#N + [CH]=CC=O,5.164
C-H,N#CCC=CC=[C]C=O + hydrogen atom ([H]),4.886
C-H,N#CC[C]=CC=CC=O + hydrogen atom ([H]),4.822
C-H,N#CCC=C[C]=CC=O + hydrogen atom ([H]),4.472
C-H,N#CCC=[C]C=CC=O + hydrogen atom ([H]),4.371
C-C,[CH]=CC=CCC#N + formyl radical ([CH]=O),4.273
C-C,[C]#N + [CH2]C=CC=CC=O,4.255
C-C,[CH2]C#N + [CH]=CC=CC=O,4.100
C-H,N#CCC=CC=C[C]=O + hydrogen atom ([H]),3.919
C-H,N#C[CH]C=CC=CC=O + hydrogen atom ([H]),3.311

O=CC=CC=CB(O)O:

bond,radicals formed,bond dissociation enthalpy (eV)
B-O,O=CC=CC=C[B]O + hydroxyl radical ([OH]),6.417
C-B,[CH]=CC=CC=O + O[B]O,5.074
C-C,[CH]=CC=O + [CH]=CB(O)O,5.035
O-H,[O]B(O)C=CC=CC=O + hydrogen atom ([H]),5.002
C-H,O=C[C]=CC=CB(O)O + hydrogen atom ([H]),4.840
C-H,O=CC=CC=[C]B(O)O + hydrogen atom ([H]),4.583
C-H,O=CC=[C]C=CB(O)O + hydrogen atom ([H]),4.345
C-C,formyl radical ([CH]=O) + [CH]=CC=CB(O)O,4.274
C-H,O=CC=C[C]=CB(O)O + hydrogen atom ([H]),4.143
C-H,O=[C]C=CC=CB(O)O + hydrogen atom ([H]),3.639

O=CC=CC=CBr:

bond,radicals formed,bond dissociation enthalpy (eV)
C-C,[CH]=CC=O + [CH]=CBr,5.075
C-H,O=C[C]=CC=CBr + hydrogen atom ([H]),4.915
C-H,O=CC=CC=[C]Br + hydrogen atom ([H]),4.736
C-H,O=CC=[C]C=CBr + hydrogen atom ([H]),4.417
C-H,O=CC=C[C]=CBr + hydrogen atom ([H]),4.352
C-C,formyl radical ([CH]=O) + [CH]=CC=CBr,4.261
C-H,O=[C]C=CC=CBr + hydrogen atom ([H]),3.934
C-Br,[CH]=CC=CC=O + bromine atom ([Br]),3.511

O=CC=CC=CC(F)F:

bond,radicals formed,bond dissociation enthalpy (eV)
C-C,[CH]=CC=O + [CH]=CC(F)F,5.124
C-H,O=CC=CC=[C]C(F)F + hydrogen atom ([H]),4.915
C-H,O=C[C]=CC=CC(F)F + hydrogen atom ([H]),4.864
C-C,[CH]=CC=CC=O + F[CH]F,4.556
C-H,O=CC=[C]C=CC(F)F + hydrogen atom ([H]),4.467
C-H,O=CC=C[C]=CC(F)F + hydrogen atom ([H]),4.324
C-C,formyl radical ([CH]=O) + [CH]=CC=CC(F)F,4.240
C-F,O=CC=CC=C[CH]F + fluorine atom ([F]),4.228
C-H,O=[C]C=CC=CC(F)F + hydrogen atom ([H]),3.931
C-H,O=CC=CC=C[C](F)F + hydrogen atom ([H]),3.601